## Geometry of C=CO[C@@H](C#N)/C=C\c1ccco1, C10H9NO2 (computed, isolated molecules, Å, at the energy minimum)

22
C10H9NO2
C 2.770 -1.460 -1.661
C 3.090 -1.478 -0.369
O 2.279 -1.225 0.697
C 0.952 -0.839 0.399
C 0.171 -1.990 -0.111
N -0.457 -2.881 -0.496
C 0.359 -0.327 1.682
C -0.669 0.523 1.793
C -1.451 1.123 0.741
C -2.484 2.013 0.796
C -2.891 2.248 -0.551
C -2.081 1.485 -1.325
O -1.197 0.792 -0.560
H 1.778 -1.263 -2.035
H 3.544 -1.681 -2.377
H 4.086 -1.710 -0.022
H 0.948 -0.068 -0.372
H 0.828 -0.719 2.573
H -0.987 0.803 2.788
H -2.896 2.441 1.692
H -3.680 2.890 -0.897
H -2.010 1.322 -2.384

Rotational constants (GHz): 1.567, 0.468, 0.439